## Calculated proton affinities (gas phase, 298.15 K, ±0.5 kcal/mol)

### CC(=O)C1CCC(S)C1

| ion formed | atom | proton affinity (kcal/mol) |
| --- | --- | --- |
| CC(=[OH+])C1CCC(S)C1 | O | 200.8 |

### CSCC(O)C(O)O

| ion formed | atom | proton affinity (kcal/mol) |
| --- | --- | --- |
| C[SH+]CC(O)C(O)O | S | 204.4 |
| CSCC(O)C(O)[OH2+] | O | 202.6 |
| CSCC([OH2+])C(O)O | O | 198.5 |

### ON=Cc1cocn1

| ion formed | atom | proton affinity (kcal/mol) |
| --- | --- | --- |
| O[NH+]=Cc1cocn1 | N | 210.7 |
| ON=Cc1coc[nH+]1 | N | 210.2 |

### C#CC1CCC(SC)C1

| ion formed | atom | proton affinity (kcal/mol) |
| --- | --- | --- |
| C#CC1CCC([SH+]C)C1 | S | 205.7 |

### O=C(O)CC(=O)OCF

| ion formed | atom | proton affinity (kcal/mol) |
| --- | --- | --- |
| O=C(O)CC(=[OH+])OCF | O | 199.2 |
| O=C(CC(O)=[OH+])OCF | O | 198.9 |

### NC(=O)CS(N)(=O)=O

| ion formed | atom | proton affinity (kcal/mol) |
| --- | --- | --- |
| NC(=[OH+])CS(N)(=O)=O | O | 206.9 |